Conformers, computed (gas phase, atoms numbered as in the SMILES, hydrogens last, from a machine-learned potential, ±0.004 eV):

**C=Cc1cnccc1[N+](=O)[O-]**

conformer,shape,relative energy (eV)
1,C1-C2-C3-C4 -34°; C7-C8-N9-O10 148°,0.000
2,C1-C2-C3-C4 146°; C7-C8-N9-O10 118°,0.085

17
C=Cc1cnccc1[N+](=O)[O-] conformer 1, 0.000 eV
C -1.3032 -0.0561 2.4872
C -0.8628 -0.6809 1.3930
C -0.3333 0.0310 0.2214
C -0.8695 1.2749 -0.1503
N -0.4681 2.0068 -1.1836
C 0.4987 1.5050 -1.9580
C 1.0789 0.2665 -1.7362
C 0.6570 -0.4513 -0.6304
N 1.3186 -1.7399 -0.3804
O 1.4436 -2.0972 0.7808
O 1.7143 -2.3589 -1.3564
H -1.2470 1.0182 2.5949
H -1.7071 -0.6188 3.3151
H -0.8864 -1.7601 1.3502
H -1.6876 1.6787 0.4315
H 0.8124 2.1154 -2.7933
H 1.8415 -0.1333 -2.3855

17
C=Cc1cnccc1[N+](=O)[O-] conformer 2, 0.085 eV
C 0.5590 2.4968 -0.4004
C -0.5275 1.7222 -0.3936
C -0.5688 0.3126 0.0152
C -1.7127 -0.1766 0.6603
N -1.8618 -1.4109 1.1325
C -0.8340 -2.2511 0.9904
C 0.3528 -1.9002 0.3624
C 0.4547 -0.6164 -0.1385
N 1.6756 -0.2877 -0.8833
O 1.5466 0.0202 -2.0552
O 2.7333 -0.3722 -0.2751
H 1.5360 2.1332 -0.1126
H 0.4883 3.5342 -0.6898
H -1.4869 2.1527 -0.6529
H -2.5528 0.4925 0.8021
H -0.9678 -3.2478 1.3874
H 1.1660 -2.6014 0.2511

**NNc1nsc(F)n1**

conformer,shape,relative energy (eV)
1,H9-N1-N2-C3 32°; N1-N2-C3-N4 15°,0.000
2,H9-N1-N2-C3 80°; N1-N2-C3-N4 157°,0.079

11
NNc1nsc(F)n1 conformer 1, 0.000 eV
N -1.0060 1.3793 1.5090
N -0.3700 1.2507 0.2628
C 0.0325 0.0180 -0.1595
N -0.3986 -1.0858 0.4095
S 0.2600 -2.3604 -0.4283
C 1.0865 -1.2843 -1.4743
F 1.8596 -1.7100 -2.4431
N 0.8914 -0.0366 -1.2351
H -0.6341 0.6741 2.1378
H -1.9832 1.1536 1.3761
H 0.2618 2.0014 0.0451

11
NNc1nsc(F)n1 conformer 2, 0.079 eV
N -0.2326 2.1206 -0.2683
N -1.0273 0.9857 -0.0159
C -0.4450 -0.2403 0.1657
N -1.0685 -1.1923 0.8269
S -0.1184 -2.5463 0.7567
C 1.0691 -1.7082 -0.1411
F 2.1824 -2.2761 -0.5373
N 0.7855 -0.4776 -0.3992
H 0.0172 2.1087 -1.2476
H 0.6331 2.0543 0.2547
H -1.7955 1.1715 0.6055

**O=C(O)c1cccc(NC(=O)c2coc(NO)n2)c1**

conformer,shape,relative energy (eV)
1,O1-C2-O3-H20 0°; O1-C2-C4-C5 179°; C7-C8-N9-C10 -1°; C8-N9-C10-O11 -1°; N9-C10-C12-C13 -180°; hydrogen bond N9-H···N18 2.22 Å,0.000
2,O1-C2-O3-H20 0°; O1-C2-C4-C5 -1°; C7-C8-N9-C10 0°; C8-N9-C10-O11 -1°; N9-C10-C12-C13 -180°; hydrogen bond N9-H···N18 2.23 Å,0.011
3,O1-C2-O3-H20 0°; O1-C2-C4-C5 -180°; C7-C8-N9-C10 0°; C8-N9-C10-O11 1°; N9-C10-C12-C13 -180°; hydrogen bond N9-H···N18 2.21 Å,0.042
4,O1-C2-O3-H20 0°; O1-C2-C4-C5 1°; C7-C8-N9-C10 0°; C8-N9-C10-O11 1°; N9-C10-C12-C13 -179°; hydrogen bond N9-H···N18 2.21 Å,0.053
5,O1-C2-O3-H20 0°; O1-C2-C4-C5 1°; C7-C8-N9-C10 -177°; C8-N9-C10-O11 -1°; N9-C10-C12-C13 178°; hydrogen bond N9-H···N18 2.21 Å,0.073

**O=C1NC[C@@H]1O**

conformer,shape,relative energy (eV)
1,C4-C5-O6-H11 -151°,0.000
2,C4-C5-O6-H11 -78°,0.033
3,C4-C5-O6-H11 108°,0.085

11
O=C1NC[C@@H]1O conformer 1, 0.000 eV
O 1.1227 -1.4949 1.3187
C 0.4825 -0.6135 0.8095
N -0.6324 0.0839 1.1766
C -0.7922 0.7785 -0.1076
C 0.5478 0.1436 -0.5334
O 0.4523 -0.6573 -1.6792
H -1.2554 -0.0371 1.9572
H -1.6232 0.4148 -0.7072
H -0.8077 1.8622 -0.0279
H 1.3741 0.8544 -0.5885
H 1.1315 -1.3345 -1.6182

11
O=C1NC[C@@H]1O conformer 2, 0.033 eV
O -1.2809 0.2295 -1.9174
C -0.7789 0.1735 -0.8272
N -0.7559 1.0242 0.2432
C 0.2406 0.2760 1.0133
C 0.1405 -0.8236 -0.0822
O 1.3016 -1.2508 -0.7258
H -1.1586 1.9376 0.3639
H 1.2217 0.7461 1.0441
H -0.0838 -0.0081 2.0117
H -0.3955 -1.7048 0.2623
H 1.5492 -0.5996 -1.3859

11
O=C1NC[C@@H]1O conformer 3, 0.085 eV
O 1.3708 -0.3686 -1.9376
C 0.6015 -0.0485 -1.0752
N -0.1533 1.0718 -0.8557
C -0.6759 0.6592 0.4468
C 0.0422 -0.6990 0.2140
O 1.0214 -1.0728 1.1367
H -0.2303 1.9283 -1.3758
H -0.2571 1.2074 1.2879
H -1.7622 0.6256 0.5028
H -0.6477 -1.5104 -0.0173
H 0.6906 -1.7929 1.6734